## Enthalpies of homolysis, computed (gas phase, 298.15 K, some bonds left out, ±0.5 kcal/mol)

### CP(C)C(CCC(F)(F)C1CCCCC1F)c1ccccn1

bond	radicals formed	enthalpy of homolysis (kcal/mol)
C-P	C[P]C + FC1CCCCC1C(F)(F)CC[CH]c1ccccn1	63.1
C-P	[CH3] + C[P]C(CCC(F)(F)C1CCCCC1F)c1ccccn1	74.0
C-C	CP(C)[CH]c1ccccn1 + [CH2]CC(F)(F)C1CCCCC1F	76.3
C-H	CP(C)[C](CCC(F)(F)C1CCCCC1F)c1ccccn1 + [H]	87.8
C-C	[CH2]C(c1ccccn1)P(C)C + [CH2]C(F)(F)C1CCCCC1F	90.0
C-C	CP(C)C(CC[C](F)F)c1ccccn1 + FC1[CH]CCCC1	93.2
C-C	[CH2]CC(c1ccccn1)P(C)C + F[C](F)C1CCCCC1F	95.0
C-H	CP(C)C([CH]CC(F)(F)C1CCCCC1F)c1ccccn1 + [H]	96.3
C-C	CP(C)[CH]CCC(F)(F)C1CCCCC1F + [c]1ccccn1	96.8
C-H	CP(C)C(CCC(F)(F)[C]1CCCCC1F)c1ccccn1 + [H]	98.4
C-H	CP(C)C(CCC(F)(F)C1[CH]CCCC1F)c1ccccn1 + [H]	98.4
C-H	CP(C)C(CCC(F)(F)C1CCCC[C]1F)c1ccccn1 + [H]	98.9
C-H	[CH2]P(C)C(CCC(F)(F)C1CCCCC1F)c1ccccn1 + [H]	99.3
C-H	CP(C)C(CCC(F)(F)C1C[CH]CCC1F)c1ccccn1 + [H]	99.3
C-H	CP(C)C(C[CH]C(F)(F)C1CCCCC1F)c1ccccn1 + [H]	99.5
C-H	CP(C)C(CCC(F)(F)C1CC[CH]CC1F)c1ccccn1 + [H]	99.6
C-H	CP(C)C(CCC(F)(F)C1CCC[CH]C1F)c1ccccn1 + [H]	100.1
C-H	CP(C)C(CCC(F)(F)C1CCCCC1F)c1ccc[c]n1 + [H]	107.4
C-H	CP(C)C(CCC(F)(F)C1CCCCC1F)c1c[c]ccn1 + [H]	111.9
C-H	CP(C)C(CCC(F)(F)C1CCCCC1F)c1[c]cccn1 + [H]	112.3
C-F	CP(C)C(CCC(F)(F)C1[CH]CCCC1)c1ccccn1 + [F]	113.4
C-H	CP(C)C(CCC(F)(F)C1CCCCC1F)c1cc[c]cn1 + [H]	113.6
C-F	CP(C)C(CC[C](F)C1CCCCC1F)c1ccccn1 + [F]	120.9

### CC(=O)ONC(=O)NCc1ccccc1

bond	radicals formed	enthalpy of homolysis (kcal/mol)
N-O	CC([O])=O + [NH]C(=O)NCc1ccccc1	58.1
C-O	C[C]=O + [O]NC(=O)NCc1ccccc1	66.1
C-N	CC(=O)O[NH] + O=[C]NCc1ccccc1	80.0
C-N	CC(=O)ONC([NH])=O + [CH2]c1ccccc1	82.9
C-H	CC(=O)ONC(=O)N[CH]c1ccccc1 + [H]	83.3
N-H	CC(=O)O[N]C(=O)NCc1ccccc1 + [H]	93.2
C-C	[CH3] + O=[C]ONC(=O)NCc1ccccc1	96.0
C-N	CC(=O)ON[C]=O + [NH]Cc1ccccc1	97.1
C-C	[CH2]NC(=O)NOC(C)=O + [c]1ccccc1	97.5
C-H	[CH2]C(=O)ONC(=O)NCc1ccccc1 + [H]	99.1
N-H	CC(=O)ONC(=O)[N]Cc1ccccc1 + [H]	106.3
C-H	CC(=O)ONC(=O)NCc1c[c]ccc1 + [H]	112.7
C-H	CC(=O)ONC(=O)NCc1[c]cccc1 + [H]	112.7
C-H	CC(=O)ONC(=O)NCc1cc[c]cc1 + [H]	112.9

### NC(N)C(=O)NCO

bond	radicals formed	enthalpy of homolysis (kcal/mol)
C-N	[NH2] + N[CH]C(=O)NCO	76.6
C-H	N[C](N)C(=O)NCO + [H]	80.4
C-C	N[CH]N + O=[C]NCO	84.5
C-H	NC(N)C(=O)N[CH]O + [H]	91.8
C-O	[CH2]NC(=O)C(N)N + [OH]	91.9
C-N	NC(N)[C]=O + [NH]CO	100.7
N-H	[NH]C(N)C(=O)NCO + [H]	100.8
C-N	[NH]C(=O)C(N)N + [CH2]O	101.2
O-H	NC(N)C(=O)NC[O] + [H]	107.4
N-H	NC(N)C(=O)[N]CO + [H]	112.0

### COC(=N)Cc1ccc(Cl)cc1

bond	radicals formed	enthalpy of homolysis (kcal/mol)
C-O	[CH3] + N=C([O])Cc1ccc(Cl)cc1	79.9
C-C	CO[C]=N + [CH2]c1ccc(Cl)cc1	82.6
C-H	COC(=N)[CH]c1ccc(Cl)cc1 + [H]	86.0
C-Cl	COC(=N)Cc1cc[c]cc1 + [Cl]	97.0
C-C	[CH2]C(=N)OC + Clc1cc[c]cc1	98.0
C-H	[CH2]OC(=N)Cc1ccc(Cl)cc1 + [H]	99.2
N-H	COC(=[N])Cc1ccc(Cl)cc1 + [H]	99.3
C-O	C[O] + N=[C]Cc1ccc(Cl)cc1	99.8
C-H	COC(=N)Cc1[c]cc(Cl)cc1 + [H]	113.1
C-H	COC(=N)Cc1c[c]c(Cl)cc1 + [H]	114.5

### CS(=O)(=O)C1COC(F)C1

bond	radicals formed	enthalpy of homolysis (kcal/mol)
C-S	C[S](=O)=O + FC1C[CH]CO1	69.3
C-S	[CH3] + O=[S](=O)C1COC(F)C1	72.2
C-H	CS(=O)(=O)C1[CH]OC(F)C1 + [H]	94.8
C-H	CS(=O)(=O)[C]1COC(F)C1 + [H]	98.2
C-H	CS(=O)(=O)C1[CH]C(F)OC1 + [H]	98.7
C-H	CS(=O)(=O)C1CO[C](F)C1 + [H]	100.3
C-H	[CH2]S(=O)(=O)C1COC(F)C1 + [H]	104.0
C-F	CS(=O)(=O)C1C[CH]OC1 + [F]	116.6

### C=CCC(O)CC(C)C

bond	radicals formed	enthalpy of homolysis (kcal/mol)
C-C	[CH2]C=C + CC(C)C[CH]O	72.0
C-C	C=CC[CH]O + [CH2]C(C)C	85.3
C-C	C=CCC(O)C[CH]C + [CH3]	87.1
C-C	[CH2]C(O)CC=C + C[CH]C	87.4
C-H	C=C[CH]C(O)CC(C)C + [H]	87.7
C-H	C=CC[C](O)CC(C)C + [H]	93.0
C-H	C=CCC(O)C[C](C)C + [H]	95.4
C-O	C=CC[CH]CC(C)C + [OH]	95.6
C-H	C=CCC(O)[CH]C(C)C + [H]	99.6
C-C	[CH]=C + [CH2]C(O)CC(C)C	101.0
C-H	[CH2]C(C)CC(O)CC=C + [H]	101.6
O-H	C=CCC([O])CC(C)C + [H]	106.2
C-H	C=[C]CC(O)CC(C)C + [H]	106.5
C-H	[CH]=CCC(O)CC(C)C + [H]	110.0

### C=CCC(=O)N(C)CNC(C)=O

bond	radicals formed	enthalpy of homolysis (kcal/mol)
C-C	[CH2]C=C + CC(=O)NCN(C)[C]=O	72.0
C-H	C=C[CH]C(=O)N(C)CNC(C)=O + [H]	81.9
C-N	C=CCC(=O)[N]C + [CH2]NC(C)=O	88.5
C-C	C=CCC(=O)N(C)CN[C]=O + [CH3]	89.3
C-N	C=CCC(=O)[N]CNC(C)=O + [CH3]	90.8
C-N	[CH2]N(C)C(=O)CC=C + CC([NH])=O	92.2
C-H	[CH2]N(CNC(C)=O)C(=O)CC=C + [H]	93.2
C-N	C=CC[C]=O + C[N]CNC(C)=O	93.3
C-C	[CH]=C + [CH2]C(=O)N(C)CNC(C)=O	96.6
C-H	[CH2]C(=O)NCN(C)C(=O)CC=C + [H]	98.4
C-N	C=CCC(=O)N(C)C[NH] + C[C]=O	99.5
C-H	C=[C]CC(=O)N(C)CNC(C)=O + [H]	109.1
N-H	C=CCC(=O)N(C)C[N]C(C)=O + [H]	111.1
C-H	[CH]=CCC(=O)N(C)CNC(C)=O + [H]	111.1

### N#CC(Cl)Cc1cccs1

bond	radicals formed	enthalpy of homolysis (kcal/mol)
C-C	N#C[CH]Cl + [CH2]c1cccs1	66.5
C-Cl	N#C[CH]Cc1cccs1 + [Cl]	72.5
C-H	N#CC(Cl)[CH]c1cccs1 + [H]	86.7
C-H	N#C[C](Cl)Cc1cccs1 + [H]	89.8
C-C	[CH2]C(Cl)C#N + [c]1cccs1	108.7
C-C	[C]#N + Cl[CH]Cc1cccs1	112.7
C-H	N#CC(Cl)Cc1c[c]cs1 + [H]	115.8
C-H	N#CC(Cl)Cc1[c]ccs1 + [H]	116.1
C-H	N#CC(Cl)Cc1cc[c]s1 + [H]	117.9